# Conformers, calculated (gas phase, atoms numbered as in the SMILES, hydrogens last, ±0.1 kcal/mol)

## CN/C(N)=C(\OC(=O)c1ncsn1)C(F)F

conformer,shape,relative energy (kcal/mol)
1,C1-N2-C3-N4 43°; N2-C3-N4-H21 175°; C3-C5-O6-C7 119°; C5-O6-C7-O8 11°; O6-C7-C9-N10 -155°,0.00
2,C1-N2-C3-N4 33°; N2-C3-N4-H21 168°; C3-C5-O6-C7 -114°; C5-O6-C7-O8 -12°; O6-C7-C9-N10 156°,0.23
3,C1-N2-C3-N4 -41°; N2-C3-N4-H21 -173°; C3-C5-O6-C7 122°; C5-O6-C7-O8 7°; O6-C7-C9-N10 -158°,0.61
4,C1-N2-C3-N4 40°; N2-C3-N4-H21 173°; C3-C5-O6-C7 -123°; C5-O6-C7-O8 -7°; O6-C7-C9-N10 -25°,0.75

## CN[C@@H](N)[C@@H](CO)[C@@H]1OC[C@@]1(Br)[Si](C)(C)COC

conformer,shape,relative energy (kcal/mol)
1,C1-N2-C3-N4 65°; N2-C3-N4-H24 -82°; N2-C3-C5-C6 177°; C3-C5-C6-O7 76°; C5-C6-O7-H29 72°; hydrogen bond N4-H···O7 2.13 Å; hydrogen bond O7-H···O9 2.14 Å,0.00
2,C1-N2-C3-N4 61°; N2-C3-N4-H24 -60°; N2-C3-C5-C6 -59°; C3-C5-C6-O7 -162°; C5-C6-O7-H29 -52°; hydrogen bond O7-H···O9 1.96 Å,0.28
3,C1-N2-C3-N4 56°; N2-C3-N4-H24 -81°; N2-C3-C5-C6 -60°; C3-C5-C6-O7 67°; C5-C6-O7-H29 -51°; hydrogen bond N2-H···O17 2.24 Å; hydrogen bond O7-H···N2 1.96 Å,0.78
4,C1-N2-C3-N4 52°; N2-C3-N4-H24 72°; N2-C3-C5-C6 -67°; C3-C5-C6-O7 69°; C5-C6-O7-H29 78°; hydrogen bond N2-H···O7 2.22 Å,1.46
5,C1-N2-C3-N4 68°; N2-C3-N4-H24 51°; N2-C3-C5-C6 179°; C3-C5-C6-O7 76°; C5-C6-O7-H29 73°; hydrogen bond N4-H···O7 2.30 Å; hydrogen bond O7-H···O9 2.11 Å,2.35

## CN[C@@H](N)[C@@H](CO)[C@H]1OC[C@@]1(Br)[Si](C)(C)COC

conformer,shape,relative energy (kcal/mol)
1,C1-N2-C3-N4 62°; N2-C3-N4-H24 171°; N2-C3-C5-C6 34°; C3-C5-C6-O7 47°; C5-C6-O7-H29 -69°; hydrogen bond N4-H···O9 2.13 Å; hydrogen bond O7-H···N2 2.15 Å,0.00
2,C1-N2-C3-N4 61°; N2-C3-N4-H24 68°; N2-C3-C5-C6 -67°; C3-C5-C6-O7 59°; C5-C6-O7-H29 -36°; hydrogen bond O7-H···N2 1.95 Å,1.48
3,C1-N2-C3-N4 62°; N2-C3-N4-H24 48°; N2-C3-C5-C6 -69°; C3-C5-C6-O7 59°; C5-C6-O7-H29 -34°; hydrogen bond O7-H···N2 1.95 Å,2.41
4,C1-N2-C3-N4 58°; N2-C3-N4-H24 -171°; N2-C3-C5-C6 156°; C3-C5-C6-O7 -74°; C5-C6-O7-H29 62°; hydrogen bond N2-H···O9 2.16 Å,3.07
5,C1-N2-C3-N4 84°; N2-C3-N4-H24 -179°; N2-C3-C5-C6 -37°; C3-C5-C6-O7 74°; C5-C6-O7-H29 -47°; hydrogen bond O7-H···N2 1.99 Å,4.00

## CN[C@@H](N)[C@@H](CO)[C@H]1OC[C@]1(Br)[Si](C)(C)COC

conformer,shape,relative energy (kcal/mol)
1,C1-N2-C3-N4 -57°; N2-C3-N4-H24 -169°; N2-C3-C5-C6 33°; C3-C5-C6-O7 44°; C5-C6-O7-H29 -67°; hydrogen bond N4-H···O9 2.18 Å; hydrogen bond O7-H···N2 2.08 Å,0.00
2,C1-N2-C3-N4 60°; N2-C3-N4-H24 70°; N2-C3-C5-C6 -59°; C3-C5-C6-O7 69°; C5-C6-O7-H29 -54°; hydrogen bond O7-H···N2 2.03 Å,2.58
3,C1-N2-C3-N4 75°; N2-C3-N4-H24 -60°; N2-C3-C5-C6 -54°; C3-C5-C6-O7 -64°; C5-C6-O7-H29 37°; hydrogen bond O7-H···N4 1.96 Å,3.46
4,C1-N2-C3-N4 68°; N2-C3-N4-H24 -54°; N2-C3-C5-C6 71°; C3-C5-C6-O7 -68°; C5-C6-O7-H29 39°; hydrogen bond O7-H···N2 1.96 Å,4.28
5,C1-N2-C3-N4 58°; N2-C3-N4-H24 -68°; N2-C3-C5-C6 -71°; C3-C5-C6-O7 25°; C5-C6-O7-H29 26°; hydrogen bond N2-H···O17 2.24 Å; hydrogen bond N4-H···O7 2.25 Å; hydrogen bond O7-H···N2 1.96 Å,4.66

## CN[C@@H](N)[C@H](CO)[C@@H]1OC[C@@]1(Br)[Si](C)(C)COC

conformer,shape,relative energy (kcal/mol)
1,C1-N2-C3-N4 66°; N2-C3-N4-H24 89°; N2-C3-C5-C6 65°; C3-C5-C6-O7 -71°; C5-C6-O7-H29 44°; hydrogen bond N4-H···O9 2.13 Å; hydrogen bond O7-H···N2 1.98 Å,0.00
2,C1-N2-C3-N4 66°; N2-C3-N4-H24 89°; N2-C3-C5-C6 65°; C3-C5-C6-O7 -71°; C5-C6-O7-H29 45°; hydrogen bond N4-H···O9 2.12 Å; hydrogen bond O7-H···N2 1.97 Å,0.00
3,C1-N2-C3-N4 63°; N2-C3-N4-H24 73°; N2-C3-C5-C6 -63°; C3-C5-C6-O7 65°; C5-C6-O7-H29 -47°; hydrogen bond O7-H···N2 1.97 Å,4.00
4,C1-N2-C3-N4 62°; N2-C3-N4-H24 178°; N2-C3-C5-C6 -77°; C3-C5-C6-O7 55°; C5-C6-O7-H29 -20°; hydrogen bond N4-H···O9 2.29 Å; hydrogen bond O7-H···N2 1.93 Å,4.06
5,C1-N2-C3-N4 174°; N2-C3-N4-H24 -175°; N2-C3-C5-C6 -72°; C3-C5-C6-O7 161°; C5-C6-O7-H29 79°; hydrogen bond N4-H···O9 2.18 Å,4.46

## CN[C@@H](N)[C@@H]1CC[C@@](C(C)=O)(C(=O)N[C@@H]2CN2)N1

conformer,shape,relative energy (kcal/mol)
1,C1-N2-C3-N4 71°; N2-C3-N4-H24 62°; N2-C3-C5-C6 -179°; C7-C8-C9-C10 76°; C7-C8-C12-O13 -44°; hydrogen bond N18-H···O11 2.05 Å,0.00
2,C1-N2-C3-N4 70°; N2-C3-N4-H24 -78°; N2-C3-C5-C6 -69°; C7-C8-C9-C10 72°; C7-C8-C12-O13 -44°; hydrogen bond N14-H···N18 2.10 Å,0.38
3,C1-N2-C3-N4 69°; N2-C3-N4-H24 -78°; N2-C3-C5-C6 -69°; C7-C8-C9-C10 69°; C7-C8-C12-O13 -45°; hydrogen bond N14-H···N18 2.10 Å,0.39
4,C1-N2-C3-N4 172°; N2-C3-N4-H24 41°; N2-C3-C5-C6 -60°; C7-C8-C9-C10 75°; C7-C8-C12-O13 -43°; hydrogen bond N14-H···N18 2.10 Å; hydrogen bond N18-H···O11 2.11 Å,1.97
5,C1-N2-C3-N4 61°; N2-C3-N4-H24 -179°; N2-C3-C5-C6 -63°; C7-C8-C9-C10 -138°; C7-C8-C12-O13 109°; hydrogen bond N14-H···O11 2.19 Å; hydrogen bond N18-H···O13 2.10 Å,2.42